## Conformers, calculated (isolated molecules, atoms numbered as in the SMILES, hydrogens last, ±0.004 eV)

### CC(=O)N[C@@H]1[C@H](O)CC[C@@H]1C(C)=O

conformer: shape | relative energy (eV)
1: C1-C2-N4-C5 -180°; C2-N4-C5-C6 178°; C5-C6-O7-H20 -63°; C9-C10-C11-C12 108°; hydrogen bond O7-H···O13 1.91 Å | 0.000
2: C1-C2-N4-C5 180°; C2-N4-C5-C6 179°; C5-C6-O7-H20 -63°; C9-C10-C11-C12 105°; hydrogen bond O7-H···O13 1.91 Å | 0.001
3: C1-C2-N4-C5 -178°; C2-N4-C5-C6 179°; C5-C6-O7-H20 -64°; C9-C10-C11-C12 112°; hydrogen bond O7-H···O13 1.92 Å | 0.001
4: C1-C2-N4-C5 178°; C2-N4-C5-C6 -170°; C5-C6-O7-H20 -68°; C9-C10-C11-C12 135°; hydrogen bond O7-H···O13 1.91 Å | 0.013
5: C1-C2-N4-C5 -174°; C2-N4-C5-C6 -85°; C5-C6-O7-H20 58°; C9-C10-C11-C12 7°; hydrogen bond N4-H···O13 1.99 Å | 0.107

### CC(=O)OCC(=O)/C=C/CC#N

1: C1-C2-O4-C5 -174°; C2-O4-C5-C6 74°; O4-C5-C6-O7 1°; C5-C6-C8-C9 178°; C8-C9-C10-C11 -1° | 0.000
2: C1-C2-O4-C5 178°; C2-O4-C5-C6 -69°; O4-C5-C6-O7 167°; C5-C6-C8-C9 173°; C8-C9-C10-C11 2° | 0.010
3: C1-C2-O4-C5 -172°; C2-O4-C5-C6 75°; O4-C5-C6-O7 0°; C5-C6-C8-C9 2°; C8-C9-C10-C11 2° | 0.061
4: C1-C2-O4-C5 -179°; C2-O4-C5-C6 170°; O4-C5-C6-O7 153°; C5-C6-C8-C9 179°; C8-C9-C10-C11 -1° | 0.062
5: C1-C2-O4-C5 -173°; C2-O4-C5-C6 74°; O4-C5-C6-O7 2°; C5-C6-C8-C9 3°; C8-C9-C10-C11 125° | 0.072